## Calculated conformers of CN[C@@]12CCN[C@@](C)(N(C)C)C[C@@H]1CSCC2 (isolated molecules, atoms numbered as in the SMILES, hydrogens last, ±0.004 eV)

conformer	shape	ΔE (eV)
1	C1-N2-C3-C4 58°; N6-C7-N9-C10 -169°; N2 on C3 axial; C4 on C3 equatorial; C12 on C13 axial	0.000
2	C1-N2-C3-C4 59°; N6-C7-N9-C10 -168°; N2 on C3 axial; C4 on C3 equatorial; C12 on C13 axial	0.034
3	C1-N2-C3-C4 58°; N6-C7-N9-C10 65°	0.071
4	C1-N2-C3-C4 63°; N6-C7-N9-C10 63°	0.078
5	C1-N2-C3-C4 179°; N6-C7-N9-C10 66°	0.138